## Bond dissociation enthalpy by substituent (computed, gas phase, 298.15 K, ±0.5 kcal/mol)

substituent	molecule	product	bond dissociation enthalpy (kcal/mol)
mercapto	C=CCOC(=O)NCS	C=CC[O] + O=[C]NCS	100.5
methoxycarbonyl	C=CCOC(=O)NCC(=O)OC	C=CC[O] + COC(=O)CN[C]=O	99.6
amino	C=CCOC(=O)NCN	C=CC[O] + NCN[C]=O	99.4
hydroxy	C=CCOC(=O)NCO	C=CC[O] + O=[C]NCO	101.0
H	C=CCOC(=O)NC	C=CC[O] + CN[C]=O	99.4
cyano	C=CCOC(=O)NCC#N	C=CC[O] + N#CCN[C]=O	100.9
aminomethyl	C=CCOC(=O)NCCN	C=CC[O] + NCCN[C]=O	98.8
isopropyl	C=CCOC(=O)NCC(C)C	C=CC[O] + CC(C)CN[C]=O	99.2
acetyl	C=CCOC(=O)NCC(C)=O	C=CC[O] + CC(=O)CN[C]=O	99.7
formyl	C=CCOC(=O)NCC=O	C=CC[O] + O=[C]NCC=O	99.9
nitro	C=CCOC(=O)NC[N+](=O)[O-]	C=CC[O] + O=[C]NC[N+](=O)[O-]	102.7
methylsulfonyl	C=CCOC(=O)NCS(C)(=O)=O	C=CC[O] + CS(=O)(=O)CN[C]=O	101.6

substituent	molecule	product	bond dissociation enthalpy (kcal/mol)
carboxy	CC(C)(C)C1CC(=O)N(C(=O)O)C1	CC(C)(C)C1[CH]N(C(=O)O)C(=O)C1 + [H]	94.9
cyano	CC(C)(C)C1CC(=O)N(C#N)C1	CC(C)(C)C1[CH]N(C#N)C(=O)C1 + [H]	95.0
trifluoromethyl	CC(C)(C)C1CC(=O)N(C(F)(F)F)C1	CC(C)(C)C1[CH]N(C(F)(F)F)C(=O)C1 + [H]	94.6
acetoxy	CC(=O)ON1CC(C(C)(C)C)CC1=O	CC(=O)ON1[CH]C(C(C)(C)C)CC1=O + [H]	93.9
formyl	CC(C)(C)C1CC(=O)N(C=O)C1	CC(C)(C)C1[CH]N(C=O)C(=O)C1 + [H]	93.9
acetamido	CC(=O)NN1CC(C(C)(C)C)CC1=O	CC(=O)NN1[CH]C(C(C)(C)C)CC1=O + [H]	94.4
tert-butyl	CC(C)(C)C1CC(=O)N(C(C)(C)C)C1	CC(C)(C)C1[CH]N(C(C)(C)C)C(=O)C1 + [H]	91.0
methoxy	CON1CC(C(C)(C)C)CC1=O	CON1[CH]C(C(C)(C)C)CC1=O + [H]	93.3
chloro	CC(C)(C)C1CC(=O)N(Cl)C1	CC(C)(C)C1[CH]N(Cl)C(=O)C1 + [H]	93.8
phenyl	CC(C)(C)C1CC(=O)N(c2ccccc2)C1	CC(C)(C)C1[CH]N(c2ccccc2)C(=O)C1 + [H]	92.4
dimethylamino	CN(C)N1CC(C(C)(C)C)CC1=O	CN(C)N1[CH]C(C(C)(C)C)CC1=O + [H]	92.1
vinyl	C=CN1CC(C(C)(C)C)CC1=O	C=CN1[CH]C(C(C)(C)C)CC1=O + [H]	93.0

substituent	molecule	product	bond dissociation enthalpy (kcal/mol)
cyclopropyl	CC(C)CN(C)C(=O)CC1CC1	CC(C)CN(C)[C]=O + [CH2]C1CC1	81.2
isopropyl	CC(C)CC(=O)N(C)CC(C)C	[CH2]C(C)C + CC(C)CN(C)[C]=O	85.6
cyano	CC(C)CN(C)C(=O)CC#N	CC(C)CN(C)[C]=O + [CH2]C#N	76.9
methylthio	CSCC(=O)N(C)CC(C)C	[CH2]SC + CC(C)CN(C)[C]=O	78.3
methoxy	COCC(=O)N(C)CC(C)C	[CH2]OC + CC(C)CN(C)[C]=O	80.0
methoxycarbonyl	COC(=O)CC(=O)N(C)CC(C)C	[CH2]C(=O)OC + CC(C)CN(C)[C]=O	80.6
oxiranyl	CC(C)CN(C)C(=O)CC1CO1	CC(C)CN(C)[C]=O + [CH2]C1CO1	83.0
acetamido	CC(=O)NCC(=O)N(C)CC(C)C	[CH2]NC(C)=O + CC(C)CN(C)[C]=O	81.5
fluoro	CC(C)CN(C)C(=O)CF	CC(C)CN(C)[C]=O + [CH2]F	83.6
formyl	CC(C)CN(C)C(=O)CC=O	CC(C)CN(C)[C]=O + [CH2]C=O	77.6
nitro	CC(C)CN(C)C(=O)C[N+](=O)[O-]	CC(C)CN(C)[C]=O + [CH2][N+](=O)[O-]	81.2
trifluoromethyl	CC(C)CN(C)C(=O)CC(F)(F)F	CC(C)CN(C)[C]=O + [CH2]C(F)(F)F	85.0